## Geometry, computed (isolated molecules, Å, at the energy minimum)

40
C13H18N4O5
O -0.18 2.68 4.13
O -2.96 -4.00 -1.61
C 0.86 1.25 -0.32
H -0.78 -2.69 0.62
H 2.91 0.81 -0.76
N 0.81 2.22 3.59
H 1.55 4.03 2.95
H -1.13 -4.65 -0.92
C 0.39 3.15 1.37
H 2.61 2.50 -0.43
C -1.45 -2.63 -0.23
C 1.43 3.05 2.49
C 2.79 2.51 2.08
N -1.58 -1.50 -3.70
H 3.29 3.33 1.55
C 0.59 -0.24 -0.41
O 1.18 -1.05 0.30
H -0.08 1.07 1.61
H -0.48 3.66 1.78
H 0.58 1.72 -1.26
O 1.32 1.14 3.86
H 0.80 3.80 0.59
C -1.60 -2.21 -2.60
C 2.36 1.49 -0.10
H 3.37 2.33 2.99
H -2.29 -1.99 0.03
C -2.65 -3.17 -2.62
H 2.50 0.51 1.70
N 2.86 1.34 1.25
N -0.38 -0.62 -1.26
H 0.22 -2.58 -1.57
H -0.73 0.02 -1.95
C -0.04 1.80 0.80
H -1.06 1.88 0.41
H -2.43 -4.49 0.27
C -1.95 -4.02 -0.58
C -3.24 -2.99 -3.83
C -0.71 -2.02 -1.43
O -2.62 -1.99 -4.49
H -4.07 -3.45 -4.33
SMILES: O=C(N[C@H]1CCOc2conc21)[C@H]1CC[C@@H]([N+](=O)[O-])CNC1